A distorted molecule, calculated positions (Å) and forces (eV/Å, ±0.009). Atoms in the order of the SMILES, hydrogens last

# O=C(O)/C=C\[C@@H](O)OC(F)(F)F

Energy above the relaxed shape: 1.04 eV

17
positions, forces
O 0.73 1.16 -1.82 -0.01 0.01 0.02
C 0.35 1.98 -1.02 0.06 -0.06 -0.09
O 0.77 3.25 -1.05 -0.05 -0.01 0.06
C -0.59 1.77 0.09 -0.28 0.00 0.35
C -1.04 0.60 0.55 -2.52 0.24 3.19
C -0.71 -0.80 0.09 -0.16 -0.19 0.24
O -0.72 -1.01 -1.26 -0.02 0.09 0.05
O 0.59 -1.07 0.68 -0.01 0.08 -0.04
C 0.80 -2.34 1.06 -0.03 -0.04 0.04
F -0.02 -2.70 2.06 0.00 0.00 -0.02
F 0.63 -3.22 0.08 0.00 0.00 0.00
F 2.04 -2.43 1.50 0.00 0.01 -0.01
H 1.38 3.32 -1.79 0.02 -0.01 -0.02
H -0.92 2.68 0.59 0.02 0.01 -0.02
H -1.91 0.65 1.66 2.92 -0.16 -3.71
H -1.43 -1.50 0.52 0.02 0.01 -0.02
H -0.15 -0.34 -1.67 0.03 0.01 -0.02